Calculated vibrations (isolated molecules, harmonic)

C#Cc1ccncc1C(=O)OC, C9H7NO2:

Harmonic vibrations (cm^-1): 23, 98, 125, 134, 162, 173, 214, 322, 344, 348, 397, 434, 525, 565, 576, 644, 665, 709, 733, 788, 808, 848, 862, 967, 1003, 1008, 1075, 1142, 1186, 1194, 1224, 1239, 1248, 1312, 1327, 1438, 1479, 1496, 1508, 1521, 1592, 1630, 1790, 2169, 3067, 3150, 3182, 3182, 3209, 3215, 3464
Zero-point energy: 367.9 kJ/mol
Entropy at 298.15 K (vibrations below 60 cm^-1 counted as 60): 429.0 J/(mol K)
Rotational constants (GHz): 1.351, 0.838, 0.522

C#Cc1ccncc1C1CC1, C10H9N:

Harmonic vibrations (cm^-1): 36, 110, 117, 148, 205, 296, 364, 398, 433, 503, 559, 578, 609, 642, 655, 737, 768, 794, 814, 834, 853, 918, 943, 958, 995, 1055, 1058, 1084, 1098, 1128, 1169, 1203, 1212, 1230, 1244, 1258, 1326, 1406, 1444, 1474, 1510, 1528, 1589, 1633, 2167, 3149, 3154, 3159, 3178, 3180, 3210, 3237, 3249, 3463
Zero-point energy: 419.1 kJ/mol
Entropy at 298.15 K (vibrations below 60 cm^-1 counted as 60): 402.0 J/(mol K)
Rotational constants (GHz): 1.500, 1.136, 0.676

C#Cc1ccncc1CO, C8H7NO:

Harmonic vibrations (cm^-1): 84, 119, 136, 164, 293, 328, 362, 386, 440, 516, 536, 583, 645, 655, 670, 749, 776, 848, 862, 948, 974, 998, 1061, 1078, 1171, 1206, 1222, 1248, 1265, 1333, 1383, 1426, 1448, 1505, 1521, 1595, 1636, 2163, 3025, 3114, 3166, 3181, 3212, 3456, 3816
Zero-point energy: 342.8 kJ/mol
Entropy at 298.15 K (vibrations below 60 cm^-1 counted as 60): 386.2 J/(mol K)
Rotational constants (GHz): 2.101, 1.239, 0.817

C#Cc1ccncc1Cc1ccccc1, C14H11N:

Harmonic vibrations (cm^-1): 15, 39, 62, 122, 128, 196, 231, 274, 341, 360, 409, 437, 461, 480, 537, 567, 600, 628, 641, 656, 661, 708, 740, 756, 775, 828, 852, 858, 864, 911, 950, 956, 987, 994, 1005, 1019, 1050, 1073, 1101, 1164, 1173, 1200, 1204, 1219, 1224, 1249, 1264, 1302, 1338, 1350, 1373, 1444, 1480, 1488, 1520, 1533, 1592, 1632, 1635, 1653, 2167, 3038, 3086, 3156, 3171, 3172, 3180, 3186, 3195, 3207, 3211, 3460
Zero-point energy: 541.5 kJ/mol
Entropy at 298.15 K (vibrations below 60 cm^-1 counted as 60): 461.6 J/(mol K)
Rotational constants (GHz): 1.152, 0.420, 0.360

C#Cc1ccncc1Cl, C7H4ClN:

Harmonic vibrations (cm^-1): 118, 125, 196, 279, 358, 393, 444, 509, 561, 582, 654, 665, 721, 753, 808, 851, 944, 993, 1056, 1123, 1188, 1237, 1252, 1302, 1430, 1509, 1576, 1624, 2174, 3187, 3190, 3216, 3461
Zero-point energy: 230.2 kJ/mol
Entropy at 298.15 K (vibrations below 60 cm^-1 counted as 60): 362.4 J/(mol K)
Rotational constants (GHz): 1.995, 1.392, 0.820

C#Cc1ccncc1NC(C)=O, C9H8N2O:

Harmonic vibrations (cm^-1): 23, 46, 76, 113, 132, 190, 245, 328, 330, 368, 475, 480, 535, 559, 591, 597, 627, 634, 675, 691, 766, 782, 846, 853, 957, 976, 987, 1017, 1058, 1079, 1169, 1226, 1240, 1265, 1288, 1338, 1404, 1454, 1475, 1497, 1498, 1558, 1611, 1639, 1771, 2161, 3055, 3130, 3171, 3185, 3214, 3252, 3457, 3597
Zero-point energy: 398.9 kJ/mol
Entropy at 298.15 K (vibrations below 60 cm^-1 counted as 60): 439.8 J/(mol K)
Rotational constants (GHz): 1.350, 0.783, 0.497